# Bond lengths and angles (calculated, gas phase, atoms numbered as in the SMILES, hydrogens last)

## CCO[C@]12CCCC[C@H]1C[C@@H](C#CC(F)(F)F)C2

bond	length (Å)
C1-C2	1.510
C2-O3	1.417
O3-C4	1.421
C4-C5	1.529
C5-C6	1.523
C6-C7	1.525
C7-C8	1.526
C8-C9	1.525
C9-C10	1.527
C10-C11	1.557
C11-C12	1.458
C12#C13	1.205
C13-C14	1.457
C14-F15	1.336
C14-F16	1.337
C14-F17	1.336
C11-C18	1.553
C9-C4	1.532
C18-C4	1.533

angle	value (degrees)
C1-C2-O3	107.5
C2-O3-C4	116.1
O3-C4-C5	112.1
O3-C4-C9	106.1
O3-C4-C18	112.9
C5-C4-C9	111.0
C5-C4-C18	111.3
C9-C4-C18	102.8
C4-C5-C6	111.8
C5-C6-C7	110.2
C6-C7-C8	110.8
C7-C8-C9	112.8
C8-C9-C10	115.7
C8-C9-C4	113.5

## CS(=O)(=O)[C@H]1NC(=O)[C@H]1CCO

bond	length (Å)
C1-S2	1.763
S2=O3	1.439
S2=O4	1.435
S2-C5	1.809
C5-N6	1.445
N6-C7	1.373
C7=O8	1.198
C7-C9	1.540
C9-C10	1.517
C10-C11	1.516
C11-O12	1.419
C9-C5	1.567

angle	value (degrees)
C1-S2-O3	108.6
C1-S2-O4	108.4
C1-S2-C5	103.2
O3-S2-O4	119.1
O3-S2-C5	111.8
O4-S2-C5	104.5
S2-C5-N6	110.2
S2-C5-C9	124.7
N6-C5-C9	88.1
C5-N6-C7	95.7
N6-C7-O8	133.1
N6-C7-C9	91.8
O8-C7-C9	135.1
C7-C9-C10	113.7

## CNc1nc(S(=O)(=O)c2cccnc2)cnc1C(C)=O

bond	length (Å)
C1-N2	1.448
N2-C3	1.337
C3:N4	1.341
N4:C5	1.323
C5-S6	1.785
S6=O7	1.429
S6=O8	1.432
S6-C9	1.757
C9:C10	1.388
C10:C11	1.387
C11:C12	1.391
C12:N13	1.337
N13:C14	1.333
C5:C15	1.384
C15:N16	1.338
N16:C17	1.325
C17-C18	1.487
C18-C19	1.500
C18=O20	1.222
C17:C3	1.436
C14:C9	1.393

angle	value (degrees)
C1-N2-C3	121.9
N2-C3-N4	117.7
N2-C3-C17	122.7
N4-C3-C17	119.6
C3-N4-C5	116.7
N4-C5-S6	115.1
N4-C5-C15	124.7
S6-C5-C15	120.2
C5-S6-O7	107.8
C5-S6-O8	106.8
C5-S6-C9	102.5
O7-S6-O8	121.4
O7-S6-C9	108.2
O8-S6-C9	108.5